A distorted molecule, computed positions (bohr) and forces (hartree/bohr, ±0.00018). Atoms in the order of the SMILES, hydrogens last

**C=C(C)[C@@H]1C[C@@H]1Cl**

Energy above the relaxed shape: 0.0334 hartree

atom x y z Fx Fy Fz
C1 2.546 -0.972 -2.207 -0.0213 -0.0124 0.0037
C2 0.433 -1.167 -0.875 0.0018 -0.0589 0.0292
C3 -0.164 -3.758 0.400 -0.0632 0.0479 0.0411
C4 -1.355 0.862 -0.237 0.0331 -0.0042 -0.0179
C5 -0.341 3.497 -0.397 -0.1018 0.0501 -0.0157
C6 -1.095 2.434 2.024 0.0349 -0.0166 0.0424
Cl7 1.448 1.755 4.228 -0.0099 0.0010 -0.0097
H8 3.639 -2.631 -2.546 0.0093 -0.0037 -0.0019
H9 2.859 0.698 -3.183 0.0161 0.0283 -0.0162
H10 -2.194 -4.357 0.000 0.0204 0.0131 0.0041
H11 -0.105 -3.528 2.570 -0.0012 0.0002 -0.0323
H12 0.824 -5.389 0.038 0.0381 -0.0282 -0.0200
H13 -3.209 0.561 -0.847 -0.0266 -0.0038 -0.0079
H14 -1.797 5.019 -1.115 0.0373 -0.0302 0.0106
H15 1.520 3.855 -0.680 0.0506 0.0071 -0.0107
H16 -2.647 2.929 3.168 -0.0175 0.0102 0.0012